Distorted molecules: calculated positions (Å) and forces (kJ/mol/Å, ±0.9); atoms in the order of the SMILES, hydrogens last

## C=C[C@@H](OC(=O)CC(=C)C)S(C)(=O)=O

Energy above the relaxed shape: 125.2 kJ/mol

| atom | x (Å) | y (Å) | z (Å) | Fx (kJ/mol/Å) | Fy (kJ/mol/Å) | Fz (kJ/mol/Å) |
| --- | --- | --- | --- | --- | --- | --- |
| C1 | -0.590 | 1.448 | -3.042 | 0.9 | -0.7 | 0.3 |
| C2 | -0.571 | 0.122 | -2.929 | -1.9 | -11.0 | -10.7 |
| C3 | -0.112 | -0.603 | -1.708 | -24.7 | 38.4 | 20.7 |
| O4 | 0.268 | 0.284 | -0.675 | 84.0 | -104.9 | -56.6 |
| C5 | 1.615 | 0.007 | -0.202 | -1216.6 | 1395.4 | 777.7 |
| O6 | 2.298 | -0.705 | -0.566 | 1104.8 | -1192.3 | -626.3 |
| C7 | 1.765 | 1.061 | 0.986 | 52.0 | -103.0 | -60.8 |
| C8 | 1.452 | 0.429 | 2.322 | 3.8 | 4.0 | -17.7 |
| C9 | 2.420 | 0.235 | 3.218 | 2.3 | -3.7 | 3.2 |
| C10 | 0.024 | 0.052 | 2.574 | 0.2 | -2.6 | 1.4 |
| S11 | -1.410 | -1.677 | -1.048 | 2.8 | 11.9 | -10.9 |
| C12 | -2.684 | -0.553 | -0.574 | 4.0 | 2.2 | 0.0 |
| O13 | -1.873 | -2.478 | -2.141 | -7.3 | -11.2 | -4.9 |
| O14 | -0.893 | -2.291 | 0.139 | 4.1 | -6.7 | 7.3 |
| H15 | -0.923 | 1.915 | -3.957 | -0.6 | -0.5 | 0.3 |
| H16 | -0.265 | 2.086 | -2.234 | 0.2 | -0.8 | 1.3 |
| H17 | -0.897 | -0.518 | -3.738 | -1.5 | 2.3 | -3.2 |
| H18 | 0.698 | -1.303 | -1.929 | -5.4 | -6.6 | -9.0 |
| H19 | 2.814 | 1.345 | 0.948 | 6.5 | 13.6 | 14.1 |
| H20 | 1.143 | 1.945 | 0.839 | -4.6 | -23.7 | -29.1 |
| H21 | 2.203 | -0.203 | 4.181 | 0.5 | -1.5 | 2.0 |
| H22 | 3.446 | 0.502 | 3.008 | -1.2 | 1.4 | 0.7 |
| H23 | -0.298 | -0.739 | 1.896 | -0.4 | 1.4 | -0.9 |
| H24 | -0.107 | -0.301 | 3.595 | 0.1 | 0.2 | 1.7 |
| H25 | -0.635 | 0.909 | 2.417 | -0.2 | 1.2 | -1.1 |
| H26 | -3.463 | -1.170 | -0.133 | -2.0 | -1.1 | 0.6 |
| H27 | -2.281 | 0.140 | 0.159 | -0.1 | -0.9 | -0.6 |
| H28 | -3.052 | -0.036 | -1.455 | 0.1 | -0.6 | 0.3 |

Bond to hydrogen, length, relaxed length, force on H away from its neighbour:
C1–H15 1.080 1.080 -0.3
C1–H16 1.080 1.080 0.6
C2–H17 1.082 1.082 1.5
C3–H18 1.093 1.093 2.0
C7–H19 1.087 1.087 9.3
C7–H20 1.091 1.091 -12.7
C9–H21 1.080 1.080 2.3
C9–H22 1.081 1.081 -0.9
C10–H23 1.090 1.090 -0.3
C10–H24 1.088 1.088 1.5
C10–H25 1.092 1.092 1.2
C12–H26 1.087 1.087 2.3
C12–H27 1.086 1.086 -1.0
C12–H28 1.086 1.086 -0.6

## N#CCCSC(=O)CC1CC1

Energy above the relaxed shape: 461.3 kJ/mol

| atom | x (Å) | y (Å) | z (Å) | Fx (kJ/mol/Å) | Fy (kJ/mol/Å) | Fz (kJ/mol/Å) |
| --- | --- | --- | --- | --- | --- | --- |
| N1 | 2.214 | 1.009 | -4.437 | -693.1 | -281.3 | 378.6 |
| C2 | 1.152 | 0.579 | -3.895 | 841.3 | 317.9 | -458.6 |
| C3 | -0.107 | 0.134 | -3.479 | -288.3 | 128.9 | 250.0 |
| C4 | -0.671 | 1.108 | -2.185 | -82.1 | -28.7 | -274.5 |
| S5 | 0.454 | 1.026 | -0.813 | -69.3 | -10.3 | -28.9 |
| C6 | -0.013 | -0.622 | -0.291 | 112.3 | 93.1 | 32.5 |
| O7 | -0.850 | -1.286 | -0.867 | 68.6 | 7.3 | 95.1 |
| C8 | 0.839 | -0.906 | 0.969 | -375.3 | 258.2 | 89.4 |
| C9 | -0.326 | -0.896 | 2.200 | 1231.1 | 889.7 | 175.9 |
| C10 | -0.510 | 0.466 | 2.908 | -220.1 | 67.3 | -58.5 |
| C11 | 0.396 | -0.466 | 3.676 | -1168.3 | -462.8 | -88.5 |
| H12 | -0.874 | 0.264 | -4.232 | 8.5 | 19.9 | -46.6 |
| H13 | -0.180 | -0.900 | -3.190 | 39.5 | -29.5 | 37.0 |
| H14 | -0.738 | 2.184 | -2.604 | 17.2 | -168.5 | 81.0 |
| H15 | -1.731 | 0.707 | -1.959 | 178.5 | 68.9 | -6.1 |
| H16 | 0.907 | -1.908 | 0.997 | 186.2 | -339.8 | -25.2 |
| H17 | 1.739 | -0.189 | 1.099 | -164.5 | -152.2 | -4.2 |
| H18 | -1.104 | -1.351 | 2.074 | -768.1 | -556.9 | -95.2 |
| H19 | 0.122 | 1.306 | 2.578 | -89.6 | -24.1 | -35.6 |
| H20 | -1.703 | 0.765 | 3.106 | 346.5 | -79.5 | 5.4 |
| H21 | -0.204 | -1.078 | 4.449 | 188.7 | 116.6 | -75.5 |
| H22 | 1.272 | -0.136 | 3.739 | 700.6 | 166.3 | 52.6 |

Bond to hydrogen, length, relaxed length, force on H away from its neighbour:
C3–H12 1.083 1.090 28.8
C3–H13 1.076 1.088 35.6
C4–H14 1.157 1.088 -187.1
C4–H15 1.156 1.088 -188.8
C8–H16 1.005 1.091 350.8
C8–H17 1.158 1.091 -222.6
C9–H18 0.910 1.080 948.3
C10–H19 1.102 1.080 -59.1
C10–H20 1.246 1.079 -350.1
C11–H21 1.154 1.078 -210.5
C11–H22 0.938 1.080 716.2

## C=C(/C=C\CC(=O)O)CCO

Energy above the relaxed shape: 137.4 kJ/mol

| atom | x (Å) | y (Å) | z (Å) | Fx (kJ/mol/Å) | Fy (kJ/mol/Å) | Fz (kJ/mol/Å) |
| --- | --- | --- | --- | --- | --- | --- |
| C1 | -1.889 | -1.107 | 1.025 | -293.3 | 220.2 | 316.5 |
| C2 | -1.222 | -0.992 | -0.071 | 100.7 | -5.1 | -214.3 |
| C3 | -1.277 | 0.231 | -0.869 | 18.9 | 262.4 | -60.4 |
| C4 | -0.811 | 1.498 | -0.515 | -8.2 | -394.2 | 12.0 |
| C5 | -0.028 | 1.747 | 0.761 | -322.5 | -342.8 | 82.8 |
| C6 | 1.320 | 2.000 | 0.473 | 221.5 | 494.3 | -105.3 |
| O7 | 2.248 | 1.304 | 0.364 | 215.3 | -355.2 | 5.0 |
| O8 | 1.581 | 3.351 | 0.213 | -278.0 | -14.8 | 68.1 |
| C9 | -0.417 | -2.132 | -0.663 | 22.1 | -34.3 | 387.4 |
| C10 | 1.057 | -1.779 | -0.694 | 69.5 | -26.1 | -122.2 |
| O11 | 1.567 | -1.522 | 0.625 | -161.9 | -368.8 | -108.4 |
| H12 | -1.935 | -1.924 | 1.672 | 39.9 | -162.2 | 42.1 |
| H13 | -2.571 | -0.297 | 1.491 | 127.7 | -83.7 | -123.9 |
| H14 | -1.763 | 0.122 | -1.871 | 53.8 | 20.1 | 81.1 |
| H15 | -0.799 | 2.249 | -1.239 | -26.0 | 115.8 | -87.6 |
| H16 | -0.536 | 2.513 | 1.252 | -26.8 | 151.0 | 92.9 |
| H17 | -0.118 | 0.815 | 1.428 | 26.5 | 123.8 | -102.7 |
| H18 | 2.480 | 3.473 | -0.023 | 128.3 | -30.9 | -27.1 |
| H19 | -0.757 | -2.354 | -1.609 | -68.6 | -55.8 | -214.7 |
| H20 | -0.606 | -3.022 | 0.036 | 41.8 | 97.1 | -110.4 |
| H21 | 1.130 | -0.848 | -1.353 | 33.7 | -110.9 | 80.0 |
| H22 | 1.600 | -2.665 | -1.229 | -52.6 | 161.1 | 107.9 |
| H23 | 1.884 | -0.677 | 0.624 | 138.5 | 339.3 | 1.3 |

Bond to hydrogen, length, relaxed length, force on H away from its neighbour:
C1–H12 1.043 1.081 151.4
C1–H13 1.157 1.081 -183.8
C3–H14 1.119 1.085 -97.9
C4–H15 1.043 1.084 143.9
C5–H16 1.042 1.090 167.8
C5–H17 1.150 1.085 -162.0
O8–H18 0.937 0.965 125.8
C9–H19 1.029 1.094 232.0
C9–H20 1.147 1.090 -149.5
C10–H21 1.143 1.093 -134.3
C10–H22 1.169 1.092 -195.9
O11–H23 0.903 0.962 366.3

## C#C[C@@H]1C(=O)OC[C@@H]1CN

Energy above the relaxed shape: 402.6 kJ/mol

| atom | x (Å) | y (Å) | z (Å) | Fx (kJ/mol/Å) | Fy (kJ/mol/Å) | Fz (kJ/mol/Å) |
| --- | --- | --- | --- | --- | --- | --- |
| C1 | -1.490 | -1.973 | -1.340 | 218.8 | 771.8 | 194.8 |
| C2 | -1.157 | -0.764 | -1.036 | -126.3 | -601.1 | -46.3 |
| C3 | -0.669 | 0.594 | -0.625 | 335.2 | -511.5 | -618.1 |
| C4 | -0.027 | 1.034 | -2.025 | 209.5 | 534.0 | -377.7 |
| O5 | -0.389 | 1.680 | -3.092 | 58.3 | -399.6 | 544.7 |
| O6 | 1.423 | 1.082 | -1.834 | -163.1 | -136.7 | -1.7 |
| C7 | 1.816 | 0.460 | -0.617 | -244.3 | 567.8 | 253.6 |
| C8 | 0.316 | 0.743 | 0.356 | 573.5 | -81.7 | 145.8 |
| C9 | 0.351 | -0.294 | 1.430 | -394.6 | -7.8 | 99.7 |
| N10 | -1.004 | -0.112 | 2.267 | 91.9 | 278.4 | -878.9 |
| H11 | -1.712 | -2.966 | -1.464 | -48.5 | -157.9 | -41.1 |
| H12 | -1.421 | 1.124 | -0.511 | -681.8 | 495.7 | 100.6 |
| H13 | 2.675 | 1.064 | -0.104 | -147.9 | -140.3 | -117.9 |
| H14 | 1.839 | -0.547 | -0.610 | 82.1 | -319.9 | -49.7 |
| H15 | 0.398 | 1.741 | 0.788 | -25.6 | -4.9 | -29.3 |
| H16 | 0.397 | -1.281 | 0.998 | -5.0 | -38.5 | -13.3 |
| H17 | 1.144 | -0.182 | 2.087 | 141.9 | 42.7 | 120.0 |
| H18 | -1.107 | -0.528 | 3.050 | 19.4 | -361.4 | 669.2 |
| H19 | -1.773 | -0.537 | 1.690 | 106.6 | 70.8 | 45.6 |

Bond to hydrogen, length, relaxed length, force on H away from its neighbour:
C1–H11 1.025 1.061 168.4
C3–H12 0.927 1.087 848.8
C7–H13 1.169 1.086 -233.0
C7–H14 1.007 1.091 321.3
C8–H15 1.091 1.091 -18.0
C9–H16 1.078 1.096 40.4
C9–H17 1.036 1.090 189.4
N10–H18 0.893 1.012 753.2
N10–H19 1.051 1.012 -131.6